Conformers of NC(=O)c1cccc(-c2ccccc2)c1, computed (gas phase, atoms numbered as in the SMILES, hydrogens last, from a machine-learned potential, ±0.004 eV):

| conformer | shape | ΔE (eV) |
| --- | --- | --- |
| 1 | H16-N1-C2-O3 -10°; N1-C2-C4-C5 19°; C7-C8-C9-C10 142° | 0.000 |
| 2 | H16-N1-C2-O3 10°; N1-C2-C4-C5 159°; C7-C8-C9-C10 -40° | 0.001 |